Calculated positions (bohr) and forces (hartree/bohr, ±0.00018), distorted molecules. Atoms in the order of the SMILES, hydrogens last

CC(=O)OCC(=O)C(=O)Cc1ccncc1

Energy above the relaxed shape: 0.1044 hartree

Positions:
C1 5.341 -6.329 0.916
C2 3.894 -3.977 -0.208
O3 3.918 -2.073 0.633
O4 2.505 -4.834 -2.226
C5 1.199 -2.820 -3.479
C6 -1.131 -2.209 -1.736
O7 -1.630 -3.487 0.148
C8 -2.816 -0.048 -2.623
O9 -2.730 0.456 -4.700
C10 -4.459 1.123 -0.754
C11 -2.767 3.037 0.758
C12 -1.235 2.346 2.757
C13 0.130 3.984 4.040
N14 0.387 6.438 3.288
C15 -1.065 7.274 1.265
C16 -2.811 5.737 -0.045
H17 6.177 -7.340 -0.455
H18 3.743 -7.525 1.858
H19 6.594 -5.837 2.265
H20 0.566 -3.472 -5.205
H21 2.201 -1.156 -3.572
H22 -5.276 -0.251 0.420
H23 -5.888 2.343 -1.622
H24 -1.421 0.252 3.391
H25 1.322 3.432 5.535
H26 -1.036 9.180 0.665
H27 -3.696 6.247 -1.503

Forces:
C1 -0.1129 0.0148 0.0094
C2 0.0218 -0.2319 -0.0521
O3 -0.0042 0.2009 0.0701
O4 0.0081 0.0221 -0.0154
C5 -0.0386 -0.0302 0.0713
C6 0.0073 -0.0317 0.0248
O7 0.0067 0.0249 -0.0325
C8 0.0020 -0.0484 0.1213
O9 0.0076 0.0414 -0.1572
C10 0.0081 0.0588 0.0209
C11 -0.0218 0.0447 -0.0309
C12 -0.0581 -0.0977 -0.0168
C13 0.0363 0.0773 -0.0073
N14 -0.0227 0.0090 -0.0196
C15 -0.0099 -0.0486 0.0209
C16 0.1060 -0.1022 0.1477
H17 0.0263 -0.0382 -0.0497
H18 0.0305 0.0184 -0.0183
H19 0.0391 0.0225 0.0440
H20 -0.0095 -0.0121 -0.0371
H21 0.0302 0.0349 -0.0076
H22 -0.0103 -0.0168 0.0196
H23 0.0009 -0.0114 -0.0040
H24 0.0095 0.0393 -0.0106
H25 0.0093 -0.0041 0.0182
H26 0.0133 0.0199 0.0042
H27 -0.0750 0.0444 -0.1133

CO/C(CB(O)O)=N\CCCO

Energy above the relaxed shape: 0.4309 hartree

Positions:
C1 1.249 -3.932 -4.803
O2 0.429 -3.454 -2.510
C3 -0.304 -1.216 -2.134
C4 -0.753 0.907 -4.048
B5 -2.149 3.320 -3.504
O6 -2.687 5.130 -5.305
O7 -2.852 4.298 -0.891
N8 -0.829 0.318 0.520
C9 -0.101 -1.994 2.566
C10 -0.172 -0.137 4.965
C11 1.521 1.432 5.053
O12 4.100 0.695 5.644
H13 2.250 -5.853 -4.586
H14 2.487 -2.882 -5.970
H15 -0.790 -4.586 -5.494
H16 0.584 0.933 -5.199
H17 -2.242 -0.266 -5.061
H18 -3.606 6.180 -4.498
H19 -2.133 2.842 0.298
H20 -1.190 -3.696 2.494
H21 1.830 -2.617 1.893
H22 -0.128 -1.857 6.535
H23 -2.048 0.194 5.334
H24 1.435 2.866 3.772
H25 1.282 2.699 7.142
H26 4.353 -0.389 6.666

Forces:
C1 -0.0382 -0.1455 -0.0788
O2 0.0136 0.0294 0.1044
C3 -0.0478 0.1963 0.1340
C4 -0.1189 -0.1031 0.0629
B5 -0.0245 0.0878 0.0894
O6 0.0887 -0.1301 -0.0721
O7 0.0290 -0.0582 -0.0507
N8 0.0473 -0.1860 -0.0743
C9 0.0240 0.0881 -0.0309
C10 -0.1852 -0.3585 0.0054
C11 0.2300 0.2248 0.1680
O12 -0.0364 0.2100 -0.2394
H13 -0.0111 0.0278 -0.0074
H14 0.0014 0.0320 -0.0009
H15 0.0507 0.0147 -0.0313
H16 0.1190 0.0137 -0.1080
H17 0.0052 0.0187 -0.0115
H18 -0.0885 0.1123 0.0735
H19 -0.0205 0.0340 -0.0318
H20 -0.0221 0.0006 0.0052
H21 -0.0155 0.0123 0.0192
H22 0.0136 0.0436 -0.0176
H23 -0.0430 0.0309 -0.0048
H24 0.0155 0.0339 -0.0440
H25 -0.0118 -0.0213 -0.0547
H26 0.0256 -0.2082 0.1962